Computed positions (Å), relaxed positions (Å), forces (kJ/mol/Å, ±0.9) and work on the way back, half of force times distance (kJ/mol), distorted molecules. Atoms in the order of the SMILES, hydrogens last

# O=C(O)N(Br)C(F)(F)F

atom x y z x0 y0 z0 Fx Fy Fz work
O1 -1.233 -0.143 1.297 -1.233 -0.143 1.297 1.1 -0.1 -0.5 0.0
C2 -0.796 0.561 0.432 -0.796 0.561 0.432 -13.6 -5.3 11.4 0.0
O3 -1.165 1.827 0.208 -1.165 1.827 0.208 8.3 -9.4 -4.7 0.0
N4 0.136 0.133 -0.518 0.136 0.133 -0.518 70.4 -41.2 -57.4 0.0
Br5 1.223 1.406 -1.328 1.223 1.406 -1.328 1.8 -1.9 -1.3 0.0
C6 0.761 -1.140 -0.288 0.761 -1.140 -0.288 128.3 -66.8 -158.6 0.0
F7 1.707 -1.489 -1.516 1.550 -1.431 -1.311 -291.1 105.5 378.1 64.7
F8 -0.154 -2.084 -0.187 -0.154 -2.084 -0.187 94.1 37.1 -55.6 0.0
F9 1.506 -1.154 0.815 1.506 -1.154 0.815 2.3 -17.6 -113.7 0.0
H10 -1.827 2.026 0.880 -1.827 2.026 0.880 -1.5 -0.1 2.0 0.0

Sum of the work: 64.7 kJ/mol. Energy above the relaxed shape: 84.4 kJ/mol

# Nc1ccnc(-c2ccc([N+](=O)[O-])cc2)n1

atom x y z x0 y0 z0 Fx Fy Fz work
N1 -3.786 -1.580 1.053 -3.786 -1.510 0.978 510.7 134.5 -926.4 39.4
C2 -2.540 -1.165 1.477 -2.561 -1.107 1.415 -393.5 141.8 -1441.0 52.9
C3 -2.304 -1.232 2.663 -2.196 -1.179 2.768 475.7 -75.6 1531.5 104.1
C4 -0.998 -0.851 3.076 -0.915 -0.784 3.075 75.4 243.7 -648.3 11.6
N5 -0.117 -0.263 2.013 -0.039 -0.350 2.159 -67.3 -209.4 589.1 49.5
C6 -0.528 -0.307 0.797 -0.485 -0.322 0.905 -168.6 -27.5 -246.5 -16.7
C7 0.383 0.098 -0.274 0.460 0.157 -0.135 622.8 224.2 704.3 79.5
C8 1.834 0.659 0.319 1.741 0.581 0.229 -421.9 -105.1 -1504.3 91.4
C9 2.750 1.002 -0.749 2.630 1.035 -0.732 -305.9 15.8 279.2 21.0
C10 2.214 1.085 -2.049 2.220 1.058 -2.056 186.1 33.9 -15.4 0.2
N11 3.188 1.538 -3.120 3.156 1.538 -3.079 181.3 46.7 1119.4 20.0
O12 4.234 1.992 -2.713 4.265 1.898 -2.710 183.1 28.5 90.8 1.6
O13 2.858 1.551 -4.161 2.772 1.550 -4.239 -399.3 -41.5 -1213.9 64.5
C14 0.949 0.791 -2.447 0.957 0.642 -2.448 243.0 -23.7 -54.7 2.8
C15 0.163 0.208 -1.537 0.077 0.191 -1.477 -541.1 -127.4 -199.2 18.4
N16 -1.739 -0.647 0.357 -1.706 -0.677 0.488 -171.9 -186.4 365.9 23.9
H17 -4.505 -1.622 1.577 -4.534 -1.583 1.640 -564.8 -26.2 461.6 22.2
H18 -4.012 -1.287 -0.040 -4.029 -1.249 0.039 83.0 -105.7 395.6 12.9
H19 -2.945 -1.577 3.601 -2.881 -1.531 3.524 77.1 47.3 -262.9 13.7
H20 -0.563 -0.792 4.011 -0.562 -0.811 4.098 42.3 -10.6 169.0 7.5
H21 2.009 0.613 1.201 2.024 0.546 1.270 210.2 -40.6 1022.6 38.2
H22 3.666 1.469 -0.457 3.623 1.368 -0.474 59.5 -19.4 -41.5 0.1
H23 0.691 0.714 -3.449 0.685 0.677 -3.491 -26.6 45.7 -159.4 2.6
H24 -0.872 -0.146 -1.808 -0.914 -0.139 -1.746 110.6 36.9 -15.5 -2.7

Sum of the work: 658.7 kJ/mol. Energy above the relaxed shape: 645.6 kJ/mol

# C[S@](=O)[C@H](C=O)Cc1ccc(N)cc1

atom x y z x0 y0 z0 Fx Fy Fz work
C1 2.093 2.013 2.882 2.102 1.986 2.867 -109.8 -298.8 -69.8 4.1
S2 0.639 2.691 2.044 0.678 2.715 2.051 -13.8 187.4 210.5 2.7
O3 -0.256 3.203 3.192 -0.266 3.118 3.118 100.9 -110.5 -185.5 11.1
C4 -0.029 1.196 1.317 0.004 1.185 1.286 10.4 -48.1 -92.1 1.9
C5 -0.325 0.229 2.441 -0.371 0.225 2.386 -306.0 221.7 -95.0 9.2
O6 0.260 -0.776 2.586 0.245 -0.790 2.615 150.1 -228.9 79.2 1.6
C7 0.944 0.615 0.239 0.958 0.611 0.243 47.3 -116.2 53.5 0.7
C8 0.271 -0.318 -0.813 0.228 -0.234 -0.768 104.2 572.1 126.4 24.6
C9 -0.323 0.305 -1.885 -0.351 0.349 -1.895 -111.6 43.3 -223.4 3.6
C10 -1.035 -0.404 -2.871 -1.058 -0.411 -2.816 69.6 -127.9 266.7 7.0
C11 -1.229 -1.785 -2.599 -1.208 -1.786 -2.630 -132.7 -145.6 -223.0 2.1
N12 -1.974 -2.622 -3.611 -1.862 -2.566 -3.585 374.4 575.4 30.2 37.5
C13 -0.655 -2.405 -1.476 -0.629 -2.375 -1.504 40.9 290.2 -138.8 6.8
C14 0.144 -1.594 -0.637 0.077 -1.607 -0.588 -62.5 -680.6 177.4 10.9
H15 1.807 1.181 3.596 1.780 1.213 3.563 9.2 81.1 -89.2 2.6
H16 2.785 1.608 2.130 2.786 1.582 2.124 -14.3 21.8 26.6 -0.4
H17 2.529 2.744 3.461 2.577 2.802 3.405 84.7 187.5 89.8 5.0
H18 -0.949 1.603 0.827 -0.912 1.559 0.820 42.8 -55.7 48.4 1.8
H19 -1.252 0.523 3.020 -1.227 0.523 3.007 87.5 -28.2 5.1 1.1
H20 1.490 1.439 -0.205 1.466 1.435 -0.266 -15.8 23.7 -51.2 1.7
H21 1.747 0.013 0.732 1.714 0.013 0.750 -76.0 40.5 -3.1 1.2
H22 -0.270 1.381 -2.030 -0.241 1.413 -2.063 23.7 -8.1 22.6 -0.2
H23 -1.501 0.081 -3.677 -1.491 0.060 -3.689 -39.0 44.0 -91.9 -0.1
H24 -2.593 -2.106 -4.199 -2.546 -2.069 -4.130 -30.1 1.0 4.7 -0.5
H25 -2.274 -3.421 -3.266 -2.236 -3.430 -3.230 -191.0 -418.4 173.8 1.4
H26 -0.684 -3.437 -1.380 -0.728 -3.443 -1.350 -21.2 -159.3 38.0 1.5
H27 0.566 -2.203 0.224 0.512 -2.080 0.282 -21.8 136.5 -90.2 6.4

Sum of the work: 145.3 kJ/mol. Energy above the relaxed shape: 144.0 kJ/mol